**Isomers (calculated, gas phase, 298.15 K)**

C5H11OP (±0.17 kcal/mol)

isomer	ΔH relative to the lowest isomer listed (kcal/mol)
C/C=C\P(C)(C)=O	1.8
C/C=C/P(C)(C)=O	0.0

C7H12N2O3S (±0.6 kcal/mol)

isomer	ΔH relative to the lowest isomer listed (kcal/mol)
CN(C)[C@H]1C(=O)NC(=O)[C@@H]1[S@@](C)=O	1.0
CN(CS(C)(=O)=O)C(=O)CCC#N	0.0
CC(=O)CC[C@](N)(C#N)S(C)(=O)=O	7.2